Enthalpies of homolysis (computed, isolated molecules, 298.15 K, some bonds left out, ±0.5 kcal/mol)

C[Si](C)(C)CC(=O)C(O)C(=O)O

bond: radicals formed | enthalpy of homolysis (kcal/mol)
- C-Si: [CH3] (methyl radical) + C[Si](C)CC(=O)C(O)C(=O)O | 93.2
- C-Si: C[Si](C)C + [CH2]C(=O)C(O)C(=O)O | 89.3
- C-C: [CH2][Si](C)(C)C + O=[C]C(O)C(=O)O | 91.7
- C-C: C[Si](C)(C)C[C]=O + O=C(O)[CH]O | 70.3
- C-O: C[Si](C)(C)CC(=O)[CH]C(=O)O + [OH] (hydroxyl radical) | 89.0
- C-C: C[Si](C)(C)CC(=O)[CH]O + O=[C]O | 74.8
- C-O: C[Si](C)(C)CC(=O)C(O)[C]=O + [OH] (hydroxyl radical) | 111.0
- C-H: [CH2][Si](C)(C)CC(=O)C(O)C(=O)O + [H] (hydrogen atom) | 101.7
- C-H: C[Si](C)(C)[CH]C(=O)C(O)C(=O)O + [H] (hydrogen atom) | 95.4
- C-H: C[Si](C)(C)CC(=O)[C](O)C(=O)O + [H] (hydrogen atom) | 76.8
- O-H: C[Si](C)(C)CC(=O)C([O])C(=O)O + [H] (hydrogen atom) | 110.5
- O-H: C[Si](C)(C)CC(=O)C(O)C([O])=O + [H] (hydrogen atom) | 112.9

C=C(C=CBr)C(F)(F)F

- C-C: C=[C]C(F)(F)F + [CH]=CBr | 115.3
- C-Br: [CH]=CC(=C)C(F)(F)F + [Br] (bromine atom) | 80.7
- C-C: C=[C]C=CBr + F[C](F)F | 96.5
- C-F: C=C(C=CBr)[C](F)F + [F] (fluorine atom) | 117.9
- C-H: [CH]=C(C=CBr)C(F)(F)F + [H] (hydrogen atom) | 113.3
- C-H: C=C([C]=CBr)C(F)(F)F + [H] (hydrogen atom) | 103.2
- C-H: C=C(C=[C]Br)C(F)(F)F + [H] (hydrogen atom) | 109.4

CCC1CCC(C(=O)c2nc[nH]n2)NC1

- C-C: [CH3] (methyl radical) + [CH2]C1CCC(C(=O)c2nc[nH]n2)NC1 | 89.1
- C-C: [CH2]C (ethyl radical) + O=C(c1nc[nH]n1)C1CC[CH]CN1 | 88.9
- C-C: CCC1CC[CH]NC1 + O=[C]c1nc[nH]n1 | 79.0
- C-C: CCC1CCC([C]=O)NC1 + [c]1nc[nH]n1 | 102.8
- C-H: [CH2]CC1CCC(C(=O)c2nc[nH]n2)NC1 + [H] (hydrogen atom) | 101.0
- C-H: C[CH]C1CCC(C(=O)c2nc[nH]n2)NC1 + [H] (hydrogen atom) | 98.4
- C-H: CC[C]1CCC(C(=O)c2nc[nH]n2)NC1 + [H] (hydrogen atom) | 98.5
- C-H: CCC1[CH]CC(C(=O)c2nc[nH]n2)NC1 + [H] (hydrogen atom) | 98.4
- C-H: CCC1C[CH]C(C(=O)c2nc[nH]n2)NC1 + [H] (hydrogen atom) | 100.3
- C-H: CCC1CCC(C(=O)c2n[c][nH]n2)NC1 + [H] (hydrogen atom) | 118.5
- N-H: CCC1CCC(C(=O)C2=N[N]C=N2)NC1 + [H] (hydrogen atom) | 109.4
- N-H: CCC1CCC(C(=O)c2nc[nH]n2)[N]C1 + [H] (hydrogen atom) | 96.2
- C-H: CCC1[CH]NC(C(=O)c2nc[nH]n2)CC1 + [H] (hydrogen atom) | 92.5

CCCC(O)C(O)c1cccs1

- C-C: [CH3] (methyl radical) + [CH2]CC(O)C(O)c1cccs1 | 89.4
- C-C: [CH2]C (ethyl radical) + [CH2]C(O)C(O)c1cccs1 | 90.1
- C-C: [CH2]CC + O[CH]C(O)c1cccs1 | 87.1
- C-O: CCC[CH]C(O)c1cccs1 + [OH] (hydroxyl radical) | 98.5
- C-C: CCC[CH]O + O[CH]c1cccs1 | 73.7
- C-O: CCCC(O)[CH]c1cccs1 + [OH] (hydroxyl radical) | 83.5
- C-C: CCCC(O)[CH]O + [c]1cccs1 | 104.5
- C-H: [CH2]CCC(O)C(O)c1cccs1 + [H] (hydrogen atom) | 101.4
- C-H: C[CH]CC(O)C(O)c1cccs1 + [H] (hydrogen atom) | 98.9
- C-H: CC[CH]C(O)C(O)c1cccs1 + [H] (hydrogen atom) | 99.7
- C-H: CCC[C](O)C(O)c1cccs1 + [H] (hydrogen atom) | 94.3
- O-H: CCCC([O])C(O)c1cccs1 + [H] (hydrogen atom) | 106.5
- C-H: CCCC(O)[C](O)c1cccs1 + [H] (hydrogen atom) | 81.8
- O-H: CCCC(O)C([O])c1cccs1 + [H] (hydrogen atom) | 107.3
- C-H: CCCC(O)C(O)c1[c]ccs1 + [H] (hydrogen atom) | 115.3
- C-H: CCCC(O)C(O)c1c[c]cs1 + [H] (hydrogen atom) | 115.6
- C-H: CCCC(O)C(O)c1cc[c]s1 + [H] (hydrogen atom) | 117.3

Cc1ccc(OC(=O)CC(=O)O)cc1

- C-C: [CH3] (methyl radical) + O=C(O)CC(=O)Oc1cc[c]cc1 | 103.8
- C-O: Cc1cc[c]cc1 + [O]C(=O)CC(=O)O | 102.5
- C-O: Cc1ccc([O])cc1 + O=[C]CC(=O)O | 75.6
- C-C: Cc1ccc(O[C]=O)cc1 + [CH2]C(=O)O | 86.5
- C-C: [CH2]C(=O)Oc1ccc(C)cc1 + O=[C]O | 86.6
- C-O: Cc1ccc(OC(=O)C[C]=O)cc1 + [OH] (hydroxyl radical) | 109.3
- C-H: [CH2]c1ccc(OC(=O)CC(=O)O)cc1 + [H] (hydrogen atom) | 89.6
- C-H: Cc1[c]cc(OC(=O)CC(=O)O)cc1 + [H] (hydrogen atom) | 112.8
- C-H: Cc1c[c]c(OC(=O)CC(=O)O)cc1 + [H] (hydrogen atom) | 114.2
- C-H: Cc1ccc(OC(=O)[CH]C(=O)O)cc1 + [H] (hydrogen atom) | 93.2
- O-H: Cc1ccc(OC(=O)CC([O])=O)cc1 + [H] (hydrogen atom) | 110.8

CP(C)(=O)c1ccc(C#N)cc1

- C-P: [CH3] (methyl radical) + C[P](=O)c1ccc(C#N)cc1 | 85.6
- C-P: C[P](C)=O + N#Cc1cc[c]cc1 | 96.7
- C-C: CP(C)(=O)c1cc[c]cc1 + [C]#N | 132.9
- C-H: [CH2]P(C)(=O)c1ccc(C#N)cc1 + [H] (hydrogen atom) | 102.9
- C-H: CP(C)(=O)c1[c]cc(C#N)cc1 + [H] (hydrogen atom) | 115.6
- C-H: CP(C)(=O)c1c[c]c(C#N)cc1 + [H] (hydrogen atom) | 114.5